Proton affinities (calculated, isolated molecules, 298.15 K, from a machine-learned potential, ±0.6 kcal/mol)

O=CCC=CCCc1ccccc1:

ion formed,atom,proton affinity (kcal/mol)
[OH+]=CCC=CCCc1ccccc1,O,204.5

CC(C)(C)CNCC#N:

ion formed,atom,proton affinity (kcal/mol)
CC(C)(C)C[NH2+]CC#N,N,212.6
CC(C)(C)CNCC#[NH+],N,190.6

C=Cc1cccc(OP(=O)(O)O)c1:

ion formed,atom,proton affinity (kcal/mol)
C=Cc1cccc(OP(O)(O)=[OH+])c1,O,204.7
C=Cc1cccc([OH+]P(=O)(O)O)c1,O,176.9
C=Cc1cccc(OP(=O)(O)[OH2+])c1,O,170.6